Geometry and vibrations of FC(F)(F)c1ccc(CSCc2ccco2)cc1, C13H11F3OS, calculated (isolated molecules, Å, at the energy minimum):

29
FC(F)(F)c1ccc(CSCc2ccco2)cc1 C13H11F3OS
H -1.034 2.503 -3.836
H 0.084 -2.678 2.936
H -1.383 0.864 -1.652
C -1.008 1.873 -1.668
C -0.620 2.593 -0.583
F -0.777 -4.949 -0.171
H -0.057 4.822 -2.776
H 1.823 1.218 -0.560
O -0.210 3.833 -0.966
C -0.550 2.268 0.858
C -0.157 -2.903 0.814
C -0.880 -4.210 0.938
H 2.860 0.808 0.804
F -2.191 -4.032 1.165
H 0.869 -0.668 -1.506
C 0.696 -1.108 -0.532
C 0.061 -2.341 -0.436
H -0.256 -2.864 -1.327
S 1.141 2.208 1.517
C 0.253 -2.235 1.965
H -1.053 3.027 1.456
H 1.194 -0.476 2.751
H -1.042 1.312 1.032
C 1.117 -0.430 0.609
C 0.885 -1.005 1.860
F -0.411 -4.945 1.952
C -0.829 2.727 -2.805
C 1.822 0.893 0.480
C -0.344 3.894 -2.318

Frequencies (harmonic, cm-1): 6, 18, 30, 37, 76, 78, 104, 151, 195, 203, 255, 307, 330, 351, 365, 404, 416, 424, 506, 584, 599, 611, 625, 626, 642, 714, 722, 744, 753, 762, 781, 824, 837, 838, 859, 860, 880, 901, 926, 959, 980, 995, 1029, 1037, 1091, 1101, 1126, 1159, 1176, 1184, 1193, 1204, 1207, 1225, 1243, 1273, 1285, 1296, 1337, 1349, 1359, 1425, 1442, 1455, 1467, 1547, 1557, 1629, 1636, 1667, 3052, 3062, 3104, 3119, 3182, 3188, 3208, 3212, 3254, 3267, 3293
Zero-point energy: 561.7 kJ/mol
Entropy at 298.15 K (vibrations below 60 cm^-1 counted as 60): 541.5 J/(mol K)
Rotational constants (GHz): 0.778, 0.175, 0.156